Calculated positions (Å) and forces (eV/Å, ±0.009), one bond to hydrogen stretched or pressed. Atoms in the order of the SMILES, hydrogens last

| molecule | bond | relaxed length (Å) | length (Å) | force on H, away from its neighbour (eV/Å) | energy above the relaxed shape (eV) |
| --- | --- | --- | --- | --- | --- |
| COc1ccc([C@H]2C[C@H]2[S@@](C)=O)cc1 | C5–H19 | 1.080 | 1.404 | -4.790 | 1.043 |
| C#CCCB[SiH3] | C3–H9 | 1.091 | 1.004 | 3.665 | 0.147 |
| C=C(C)[C@H](c1ccccc1)c1ccc(C#N)cc1 | C10–H29 | 1.083 | 0.998 | 3.801 | 0.150 |
| O=NOC/C=C/CBr | C4–H10 | 1.090 | 1.308 | -3.878 | 0.519 |
| OC[C@H]1[C@H]2[C@H](Cc3ccccc3)[C@@H]12 | C2–H15 | 1.092 | 1.005 | 3.610 | 0.144 |
| C=C[C@H](CCO)OC(=O)CCC#N | C2–H16 | 1.084 | 1.409 | -4.682 | 1.026 |

**COc1ccc([C@H]2C[C@H]2[S@@](C)=O)cc1**

28
positions, forces
C 0.225 -2.064 4.026 0.027 -0.022 -0.028
O -0.868 -1.547 3.293 0.020 0.007 -0.016
C -0.577 -0.729 2.249 -0.077 0.025 -0.050
C 0.709 -0.353 1.876 0.378 0.063 -0.038
C 0.892 0.495 0.783 3.729 1.029 -0.985
C -0.184 0.971 0.046 0.416 0.139 -0.146
C -0.041 1.852 -1.148 0.001 0.038 -0.036
C 1.277 2.238 -1.745 -0.018 0.023 -0.046
C 0.376 1.307 -2.502 0.012 -0.002 0.000
S 0.921 -0.379 -2.646 0.016 -0.003 0.003
C -0.713 -1.092 -2.848 -0.015 0.028 0.018
O 1.601 -0.501 -3.958 -0.004 0.005 -0.009
C -1.471 0.588 0.445 0.042 -0.079 0.117
C -1.672 -0.249 1.528 0.002 0.020 -0.015
H 0.880 -2.661 3.388 -0.017 0.015 0.017
H 0.802 -1.263 4.490 0.009 0.012 0.009
H -0.203 -2.695 4.796 -0.008 -0.006 0.009
H 1.573 -0.703 2.419 -0.018 -0.007 0.012
H 2.202 0.859 0.434 -4.451 -1.266 1.238
H -0.817 2.603 -1.222 0.002 -0.003 0.005
H 2.173 1.804 -1.324 -0.027 0.018 -0.027
H 1.392 3.243 -2.122 -0.008 -0.006 0.006
H -0.128 1.662 -3.393 -0.005 -0.008 0.001
H -0.573 -2.153 -3.035 0.002 -0.023 -0.002
H -1.197 -0.621 -3.701 -0.005 0.001 -0.007
H -1.283 -0.940 -1.931 0.008 -0.008 -0.015
H -2.327 0.956 -0.106 0.001 0.015 -0.021
H -2.665 -0.541 1.835 -0.011 -0.004 0.004

**C#CCCB[SiH3]**

15
positions, forces
C -0.500 2.449 0.565 -0.003 0.004 -0.004
C 0.225 1.518 0.809 -0.050 0.012 0.046
C 1.050 0.344 1.087 -2.380 0.270 2.487
C 0.200 -0.931 1.128 -0.060 0.011 0.060
B -0.587 -1.317 -0.165 0.009 0.009 0.025
Si -0.417 -0.451 -1.978 -0.008 0.006 -0.015
H -1.123 3.281 0.351 -0.014 0.015 -0.008
H 1.576 0.492 2.032 -0.054 0.002 0.047
H 1.750 0.267 0.371 2.548 -0.299 -2.618
H -0.496 -0.892 1.971 0.005 -0.016 -0.018
H 0.839 -1.798 1.350 0.003 -0.007 0.001
H -1.351 -2.231 -0.070 -0.003 -0.005 -0.007
H -0.319 -1.497 -3.022 -0.004 -0.001 -0.002
H -1.651 0.326 -2.240 0.010 -0.003 0.000
H 0.746 0.449 -2.126 0.000 0.002 0.006

**C=C(C)[C@H](c1ccccc1)c1ccc(C#N)cc1**

33
positions, forces
C 0.490 -2.603 0.519 -0.034 -0.019 0.019
C 1.214 -1.668 -0.098 0.029 0.007 -0.006
C 2.684 -1.837 -0.351 0.008 0.003 -0.033
C 0.631 -0.360 -0.601 -0.015 0.027 -0.013
C 1.174 0.835 0.164 0.030 0.050 0.068
C 1.501 0.756 1.515 0.006 -0.005 0.034
C 1.945 1.881 2.204 -0.015 0.010 -0.051
C 2.068 3.100 1.547 0.004 -0.009 0.003
C 1.747 3.188 0.196 0.017 -0.042 0.100
C 1.304 2.063 -0.488 0.837 -0.294 3.537
C -0.884 -0.366 -0.644 0.006 0.000 0.012
C -1.529 -0.919 -1.752 0.015 -0.008 -0.007
C -2.911 -0.979 -1.820 -0.004 0.009 0.007
C -3.675 -0.480 -0.763 -0.007 -0.017 0.000
C -5.106 -0.536 -0.823 0.036 0.005 -0.005
N -6.262 -0.582 -0.874 -0.035 -0.003 0.001
C -3.044 0.076 0.350 0.035 0.013 -0.002
C -1.658 0.134 0.402 -0.019 -0.012 -0.021
H 0.955 -3.516 0.866 0.001 0.005 -0.004
H -0.571 -2.490 0.690 0.019 0.001 -0.007
H 3.051 -2.770 0.072 -0.003 0.000 0.001
H 2.887 -1.841 -1.424 -0.007 0.001 0.019
H 3.253 -1.011 0.077 -0.005 -0.004 0.011
H 0.973 -0.249 -1.636 -0.002 -0.004 0.001
H 1.411 -0.192 2.030 -0.001 -0.005 0.004
H 2.195 1.804 3.252 0.006 -0.002 0.017
H 2.414 3.973 2.082 0.002 0.006 0.002
H 1.844 4.130 -0.324 -0.001 0.016 -0.017
H 1.071 2.127 -1.456 -0.881 0.264 -3.688
H -0.936 -1.312 -2.568 -0.005 0.002 0.005
H -3.404 -1.405 -2.682 0.000 -0.003 -0.005
H -3.640 0.465 1.162 -0.014 0.005 0.016
H -1.176 0.579 1.262 0.001 0.002 0.004

**O=NOC/C=C/CBr**

14
positions, forces
O -1.402 -2.623 -1.993 -0.002 -0.029 0.018
N -1.346 -1.460 -1.908 0.001 0.050 -0.095
O -1.707 -1.030 -0.593 -0.068 0.211 0.164
C -1.563 0.385 -0.510 -2.564 0.973 1.782
C -0.287 0.788 0.157 -0.249 0.058 0.066
C 0.646 -0.060 0.586 0.025 -0.038 0.015
C 1.891 0.396 1.251 -0.005 0.000 -0.032
Br 3.451 -0.040 0.150 -0.005 0.002 0.001
H -1.615 0.805 -1.517 -0.173 0.055 0.092
H -2.595 0.823 0.163 3.061 -1.270 -2.015
H -0.146 1.856 0.282 -0.012 -0.003 -0.013
H 0.515 -1.126 0.459 -0.003 -0.003 0.012
H 2.072 -0.111 2.192 -0.005 -0.008 0.006
H 1.916 1.471 1.393 0.000 0.003 -0.002

**OC[C@H]1[C@H]2[C@H](Cc3ccccc3)[C@@H]12**

27
positions, forces
O -3.050 2.603 2.226 -0.038 0.120 0.001
C -2.470 1.339 2.509 2.017 2.422 1.186
C -1.082 1.240 1.935 0.096 0.048 0.031
C -0.487 -0.037 1.448 -0.009 0.012 0.014
C -1.382 -0.334 0.289 0.027 0.028 0.018
C -0.878 -1.198 -0.855 0.001 -0.038 0.010
C 0.574 -1.007 -1.198 -0.035 0.004 0.004
C 0.963 -0.055 -2.139 0.058 0.003 -0.006
C 2.307 0.146 -2.437 -0.021 -0.013 0.010
C 3.283 -0.609 -1.796 -0.042 0.008 -0.006
C 2.906 -1.567 -0.862 0.010 -0.005 0.008
C 1.561 -1.763 -0.568 0.025 0.003 -0.011
C -0.857 1.056 0.463 -0.030 -0.021 0.026
H -2.930 2.759 1.287 -0.005 0.004 -0.022
H -3.053 0.594 2.170 -2.102 -2.652 -1.258
H -2.431 1.261 3.594 0.060 0.052 0.037
H -0.376 1.918 2.405 0.000 -0.010 -0.011
H 0.516 -0.392 1.603 0.004 -0.005 -0.004
H -2.434 -0.504 0.495 -0.027 -0.003 0.007
H -1.055 -2.244 -0.592 0.004 0.025 -0.007
H -1.489 -0.987 -1.733 -0.008 0.003 -0.013
H 0.206 0.530 -2.646 -0.006 0.006 -0.006
H 2.592 0.886 -3.172 -0.004 0.005 -0.002
H 4.327 -0.456 -2.028 0.019 0.001 -0.002
H 3.659 -2.164 -0.365 -0.004 -0.002 0.002
H 1.272 -2.515 0.156 -0.005 -0.008 0.008
H -0.141 1.563 -0.158 0.017 0.013 -0.013

**C=C[C@H](CCO)OC(=O)CCC#N**

26
positions, forces
C 1.476 3.366 -0.562 -0.107 0.032 -0.465
C 1.111 2.232 -1.156 -0.995 0.054 -3.768
C 1.090 0.917 -0.452 -0.135 -0.139 -0.422
C 2.068 -0.078 -1.052 0.008 -0.016 0.002
C 2.088 -1.428 -0.349 -0.012 0.036 0.014
O 2.446 -1.325 1.013 -0.027 0.016 0.014
O -0.268 0.400 -0.601 0.026 0.003 0.021
C -0.813 -0.216 0.443 0.011 -0.005 0.023
O -0.254 -0.433 1.495 0.002 0.006 -0.016
C -2.236 -0.612 0.152 -0.017 0.041 -0.003
C -2.856 -1.340 1.339 -0.016 -0.017 -0.026
C -4.247 -1.698 1.064 0.081 0.016 0.023
N -5.344 -1.970 0.825 -0.065 -0.016 -0.018
H 1.752 3.386 0.484 -0.012 -0.071 0.031
H 1.514 4.298 -1.106 0.012 -0.001 0.034
H 0.752 2.217 -2.518 1.202 0.024 4.525
H 1.285 1.052 0.610 0.005 0.081 0.003
H 3.062 0.367 -0.991 -0.008 -0.003 0.003
H 1.828 -0.218 -2.109 -0.005 0.018 0.020
H 1.122 -1.931 -0.463 0.005 0.000 0.001
H 2.837 -2.060 -0.823 0.008 -0.017 -0.009
H 1.664 -1.023 1.488 0.025 -0.019 -0.008
H -2.246 -1.234 -0.743 -0.001 -0.004 -0.003
H -2.799 0.289 -0.093 0.017 -0.023 0.003
H -2.820 -0.715 2.228 -0.002 0.012 0.018
H -2.296 -2.246 1.566 0.003 -0.005 0.005